**Computed enthalpies of isomers (isolated molecules, 298.15 K)**

C9H10Cl2O (±0.5 kcal/mol):

{"isomer": "COc1ccc(CC(Cl)Cl)cc1", "enthalpy_above_the_lowest_of_these_kcal_per_mol": 13.7}
{"isomer": "OCC[C@H](Cl)c1ccc(Cl)cc1", "enthalpy_above_the_lowest_of_these_kcal_per_mol": 4.9}
{"isomer": "O[C@H](Cl)CCc1ccc(Cl)cc1", "enthalpy_above_the_lowest_of_these_kcal_per_mol": 0.0}
{"isomer": "COc1ccc([C@H](Cl)CCl)cc1", "enthalpy_above_the_lowest_of_these_kcal_per_mol": 12.1}
{"isomer": "ClC[C@H](Cl)COc1ccccc1", "enthalpy_above_the_lowest_of_these_kcal_per_mol": 11.7}

C8H12F3NO3 (±0.2 kcal/mol):

{"isomer": "CO/C(COC(F)(F)F)=N\\CCC(C)=O", "enthalpy_above_the_lowest_of_these_kcal_per_mol": 4.5}
{"isomer": "CO/C(COC(F)(F)F)=N/CCC(C)=O", "enthalpy_above_the_lowest_of_these_kcal_per_mol": 0.0}

C5H8ClNO (±0.18 kcal/mol):

{"isomer": "N[C@H](C=O)/C=C\\CCl", "enthalpy_above_the_lowest_of_these_kcal_per_mol": 1.4}
{"isomer": "N[C@H](C=O)/C=C/CCl", "enthalpy_above_the_lowest_of_these_kcal_per_mol": 0.0}

C8H18N2O (±0.5 kcal/mol):

{"isomer": "CC(=O)N[C@H](CN)CC(C)C", "enthalpy_above_the_lowest_of_these_kcal_per_mol": 2.1}
{"isomer": "CC(C)CN(C=O)CN(C)C", "enthalpy_above_the_lowest_of_these_kcal_per_mol": 21.1}
{"isomer": "CC(C)CC(=O)N(C)CCN", "enthalpy_above_the_lowest_of_these_kcal_per_mol": 11.5}
{"isomer": "CON1CCC(N(C)C)CC1", "enthalpy_above_the_lowest_of_these_kcal_per_mol": 70.3}
{"isomer": "CN(C)[C@H]1CO[C@H](N(C)C)C1", "enthalpy_above_the_lowest_of_these_kcal_per_mol": 44.6}
{"isomer": "CC(C)N1CCO[C@H](CN)C1", "enthalpy_above_the_lowest_of_these_kcal_per_mol": 31.4}
{"isomer": "CC(=O)NCC(C)(C)N(C)C", "enthalpy_above_the_lowest_of_these_kcal_per_mol": 13.3}
{"isomer": "CC[C@H](N)C(=O)NCC(C)C", "enthalpy_above_the_lowest_of_these_kcal_per_mol": 0.0}

C16H15N (±0.3 kcal/mol):

{"isomer": "C#CC[C@H]1C=CCC[C@@H]1c1ccc(C#N)cc1", "enthalpy_above_the_lowest_of_these_kcal_per_mol": 0.0}
{"isomer": "C#CC[C@H]1C=CCC[C@H]1c1ccc(C#N)cc1", "enthalpy_above_the_lowest_of_these_kcal_per_mol": 2.1}

C13H16O3 (±0.3 kcal/mol):

{"isomer": "C=C[C@H](O/C=C\\COC)Oc1ccccc1", "enthalpy_above_the_lowest_of_these_kcal_per_mol": 0.0}
{"isomer": "C=C[C@H](O/C=C/COC)Oc1ccccc1", "enthalpy_above_the_lowest_of_these_kcal_per_mol": 0.5}

C10H18FNO (±0.2 kcal/mol):

{"isomer": "CC(=O)[C@H]1CCN[C@@]1(F)C(C)(C)C", "enthalpy_above_the_lowest_of_these_kcal_per_mol": 1.6}
{"isomer": "CC(=O)[C@H]1CCN[C@]1(F)C(C)(C)C", "enthalpy_above_the_lowest_of_these_kcal_per_mol": 0.0}

C11H14ClF3N6O2S (±0.3 kcal/mol):

{"isomer": "C=CN(C#C/C=N/O)N(C(N)=O)[C@]1([C@@H](N)C(F)(F)F)C[C@@H](Cl)SN1", "enthalpy_above_the_lowest_of_these_kcal_per_mol": 0.0}
{"isomer": "C=CN(C#C/C=N/O)N(C(N)=O)[C@]1([C@H](N)C(F)(F)F)C[C@@H](Cl)SN1", "enthalpy_above_the_lowest_of_these_kcal_per_mol": 0.0}
{"isomer": "C=CN(C#C/C=N/O)N(C(N)=O)[C@]1([C@H](N)C(F)(F)F)C[C@H](Cl)SN1", "enthalpy_above_the_lowest_of_these_kcal_per_mol": 2.1}
{"isomer": "C=CN(C#C/C=N\\O)N(C(N)=O)[C@]1([C@H](N)C(F)(F)F)C[C@H](Cl)SN1", "enthalpy_above_the_lowest_of_these_kcal_per_mol": 0.7}